# Effects of one substituent (computed, isolated molecules, 298.15 K, from a machine-learned potential, ±1.9 kJ/mol)

## Bond dissociation enthalpy

| substituent | molecule | product | bond dissociation enthalpy (kJ/mol) |
| --- | --- | --- | --- |
| isopropyl | CC(C)CC(N)CBr | CC(C)C[CH]CBr + [NH2] | 346 |
| formyl | NC(CBr)CC=O | [NH2] + O=CC[CH]CBr | 354 |
| ethyl | CCCC(N)CBr | CCC[CH]CBr + [NH2] | 350 |
| phenyl | NC(CBr)Cc1ccccc1 | [NH2] + BrC[CH]Cc1ccccc1 | 351 |
| mercapto | NC(CS)CBr | [NH2] + SC[CH]CBr | 351 |

| substituent | molecule | product | bond dissociation enthalpy (kJ/mol) |
| --- | --- | --- | --- |
| bromo | CC(C)C(F)CBr | CC(C)C(F)[CH]Br + [H] | 415 |
| benzyl | CC(C)C(F)CCc1ccccc1 | CC(C)C(F)[CH]Cc1ccccc1 + [H] | 419 |
| allyl | C=CCCC(F)C(C)C | C=CC[CH]C(F)C(C)C + [H] | 417 |
| aminomethyl | CC(C)C(F)CCN | CC(C)C(F)[CH]CN + [H] | 419 |
| phenyl | CC(C)C(F)Cc1ccccc1 | CC(C)C(F)[CH]c1ccccc1 + [H] | 373 |

## Deprotonation enthalpy

| substituent | molecule | product | deprotonation enthalpy (kJ/mol) |
| --- | --- | --- | --- |
| acetyl | CC(=O)CC(N)C[N+](=O)[O-] | CC(=O)[CH-]C(N)C[N+](=O)[O-] | 1466 |
| carboxy | NC(CC(=O)O)C[N+](=O)[O-] | NC([CH-]C(=O)O)C[N+](=O)[O-] | 1479 |
| cyano | N#CCC(N)C[N+](=O)[O-] | N#C[CH-]C(N)C[N+](=O)[O-] | 1494 |
| methylsulfonyl | CS(=O)(=O)CC(N)C[N+](=O)[O-] | CS(=O)(=O)[CH-]C(N)C[N+](=O)[O-] | 1478 |
| formyl | NC(CC=O)C[N+](=O)[O-] | NC([CH-]C=O)C[N+](=O)[O-] | 1456 |